Calculated bond dissociation enthalpy by substituent (isolated molecules, 298.15 K, from a machine-learned potential, ±2 kJ/mol)

substituent	molecule	product	bond dissociation enthalpy (kJ/mol)
hydroxy	C#CCCCCO	C#CC[CH]CCO + [H]	414
methylsulfonyl	C#CCCCCS(C)(=O)=O	C#CC[CH]CCS(C)(=O)=O + [H]	417
H	C#CCCCC	C#CC[CH]CC + [H]	418
isopropenyl	C#CCCCCC(=C)C	C#CC[CH]CCC(=C)C + [H]	418
fluoromethyl	C#CCCCCCF	C#CC[CH]CCCF + [H]	419
dimethylamino	C#CCCCCN(C)C	C#CC[CH]CCN(C)C + [H]	419
ethynyl	C#CCCCCC#C	C#CC[CH]CCC#C + [H]	419
benzyl	C#CCCCCCc1ccccc1	C#CC[CH]CCCc1ccccc1 + [H]	419
hydroxymethyl	C#CCCCCCO	C#CC[CH]CCCO + [H]	420
fluoro	C#CCCCCF	C#CC[CH]CCF + [H]	420
carboxy	C#CCCCCC(=O)O	C#CC[CH]CCC(=O)O + [H]	420
cyano	C#CCCCCC#N	C#CC[CH]CCC#N + [H]	421

substituent	molecule	product	bond dissociation enthalpy (kJ/mol)
methylthio	CSC(C)CC#N	CSC(C)[CH]C#N + [H]	383
tert-butyl	CC(CC#N)C(C)(C)C	CC([CH]C#N)C(C)(C)C + [H]	385
isopropyl	CC(C)C(C)CC#N	CC(C)C(C)[CH]C#N + [H]	389
vinyl	C=CC(C)CC#N	C=CC(C)[CH]C#N + [H]	391
acetyl	CC(=O)C(C)CC#N	CC(=O)C(C)[CH]C#N + [H]	392
carbamoyl	CC(CC#N)C(N)=O	CC([CH]C#N)C(N)=O + [H]	393
chloro	CC(Cl)CC#N	CC(Cl)[CH]C#N + [H]	393
peroxycarboxy	CC(CC#N)C(=O)OO	CC([CH]C#N)C(=O)OO + [H]	394
trifluoromethyl	CC(CC#N)C(F)(F)F	CC([CH]C#N)C(F)(F)F + [H]	394
nitrosooxy	CC(CC#N)ON=O	CC([CH]C#N)ON=O + [H]	396
azido	CC(CC#N)N=[N+]=[N-]	CC([CH]C#N)N=[N+]=[N-] + [H]	396
dimethoxyphosphoryloxy	COP(=O)(OC)OC(C)CC#N	COP(=O)(OC)OC(C)[CH]C#N + [H]	401

substituent	molecule	product	bond dissociation enthalpy (kJ/mol)
aminomethyl	N#Cc1ccc(CN)nc1	N#Cc1[c]cc(CN)nc1 + [H]	475
isopropyl	CC(C)c1ccc(C#N)cn1	CC(C)c1c[c]c(C#N)cn1 + [H]	475
ethyl	CCc1ccc(C#N)cn1	CCc1c[c]c(C#N)cn1 + [H]	476
vinyl	C=Cc1ccc(C#N)cn1	C=Cc1c[c]c(C#N)cn1 + [H]	476
amino	N#Cc1ccc(N)nc1	N#Cc1[c]cc(N)nc1 + [H]	477
carbamoyl	N#Cc1ccc(C(N)=O)nc1	N#Cc1[c]cc(C(N)=O)nc1 + [H]	478
ethynyl	C#Cc1ccc(C#N)cn1	C#Cc1c[c]c(C#N)cn1 + [H]	478
bromo	N#Cc1ccc(Br)nc1	N#Cc1[c]cc(Br)nc1 + [H]	478
chloro	N#Cc1ccc(Cl)nc1	N#Cc1[c]cc(Cl)nc1 + [H]	479
carboxy	N#Cc1ccc(C(=O)O)nc1	N#Cc1[c]cc(C(=O)O)nc1 + [H]	480
fluoro	N#Cc1ccc(F)nc1	N#Cc1[c]cc(F)nc1 + [H]	480
cyano	N#Cc1ccc(C#N)nc1	N#Cc1[c]cc(C#N)nc1 + [H]	481